**Pair of linked rings of single atoms of H, Na and O, Na8H8O8, calculated**

Start (Å):
O 3.14 0.14 0.08
H 2.67 1.50 -0.01
Na 1.40 2.53 0.07
O -0.07 2.98 -0.07
H -1.62 2.78 0.14
Na -2.55 1.55 0.04
O -3.06 0.04 0.01
H -2.49 -1.45 0.12
Na -1.50 -2.80 -0.01
O 0.03 -3.02 0.01
H 1.38 -2.53 0.03
Na 2.69 -1.56 -0.04
O 6.37 0.04 -0.05
H 5.72 -0.06 1.61
Na 4.62 0.00 2.57
O 3.16 0.06 2.98
H 1.54 -0.03 2.66
Na 0.60 0.04 1.46
O 0.09 0.11 0.03
H 0.49 0.07 -1.53
Na 1.64 0.05 -2.70
O 3.08 0.05 -2.97
H 4.70 -0.02 -2.59
Na 5.81 0.10 -1.47

Relaxed: Na8H8O8
Energy released: 59.2 eV, ±2%

Relaxed positions (Å):
O (3.47, 1.51, -0.67); H (3.77, 2.40, -0.84); Na (1.30, 2.06, 0.32); O (-0.57, 3.14, 0.11); H (-0.83, 4.06, 0.17); Na (-1.53, 1.27, 0.47); O (-1.65, -0.81, 1.16); H (-2.39, -1.19, 1.63); Na (-0.58, -1.46, -0.67); O (1.14, -2.51, 0.32); H (0.93, -3.41, 0.59); Na (3.19, -2.34, -0.49); O (4.84, -1.20, 0.56); H (5.46, -1.69, 1.09); Na (3.70, 0.49, 1.39); O (1.70, 0.80, 2.19); H (1.49, 1.28, 2.99); Na (0.47, -1.02, 1.90); O (0.10, 0.56, -1.19); H (-0.26, 1.39, -1.52); Na (2.09, 0.39, -2.13); O (3.50, -1.26, -2.45); H (3.54, -1.76, -3.26); Na (4.97, -0.10, -1.32)

* * *

**Star of single atoms of Mg, Mg21**

Start (Å):
Mg (-0.03, 7.32, 0.04); Mg (-0.59, 5.17, -0.00); Mg (-1.21, 3.18, -0.01); Mg (-1.91, 1.37, -0.12); Mg (-2.46, -0.64, -0.01); Mg (-3.22, -2.64, 0.05); Mg (-3.84, -4.67, 0.04); Mg (-1.98, -4.08, -0.00); Mg (-0.15, -2.96, -0.01); Mg (1.42, -1.72, -0.10); Mg (3.08, -0.43, -0.04); Mg (4.87, 0.80, 0.01); Mg (6.55, 1.99, 0.07); Mg (3.17, 2.19, -0.01); Mg (1.00, 2.19, -0.01); Mg (-3.19, 2.29, -0.04); Mg (-5.24, 2.23, 0.05); Mg (-4.79, 0.72, 0.01); Mg (1.88, -4.12, -0.08); Mg (3.55, -5.38, -0.10); Mg (3.21, -2.61, -0.01)

Relaxed: Mg21
Energy released: 60.0 eV, ±2%

Relaxed positions (Å):
Mg 2.71 5.52 -0.34
Mg 0.50 3.59 -1.20
Mg -1.29 2.50 0.92
Mg -0.26 -0.37 0.02
Mg -1.76 0.16 2.63
Mg -3.58 -1.45 0.94
Mg -1.65 -2.87 2.72
Mg 0.23 -4.76 1.40
Mg -1.52 -3.09 -0.46
Mg 1.28 -2.11 2.17
Mg 1.52 0.99 -2.26
Mg 2.93 -0.69 0.05
Mg 3.02 2.29 0.03
Mg 1.18 3.94 1.83
Mg 1.32 0.96 2.18
Mg -1.52 1.55 -2.19
Mg -3.78 1.28 -0.15
Mg -3.17 -0.91 -2.02
Mg -0.26 -1.47 -2.81
Mg 1.50 -3.21 -0.79
Mg 2.73 -1.64 -2.94

Heated to 2200 K, 1.5 ps at each temperature: Mg7 and 14 Mg

* * *

**Tree of single atoms of O and P, P8O4**

Start (Å):
P (-0.09, 0.03, -0.03); P (-0.10, 1.68, -0.00); P (-0.01, 3.61, 0.02); P (-0.06, 5.36, 0.11); P (-0.09, 7.28, -0.03); P (0.06, 8.97, 0.05); O (-3.91, 3.87, -0.01); O (-1.90, 3.20, -0.08); O (1.88, 3.11, -0.04); O (3.92, 3.81, 0.07); P (-2.52, 7.15, -0.24); P (2.57, 6.86, -0.08)

Relaxed: P6O4 and P2
Energy released: 2794 kJ/mol, ±2%